Bonds broken and formed, calculated (gas phase, 298.15 K, bond dissociation enthalpies in kJ/mol, ±2 kJ/mol):

CSC(O)C(=O)OCC(N)=O + N -> NC(N)=O + COC(=O)C(O)SC
Broken: C-C in CSC(O)C(=O)OCC(N)=O 370.1, N-H in N 448.6
Formed: C-N in NC(N)=O 405.5, C-H in COC(=O)C(O)SC 418.3
ΔH = 818.7 - 823.8 = -5.1 kJ/mol

CC(C)(Cl)CC=O + N -> CC(C)(Cl)CC(N)=O + [H][H]
Broken: C-H in CC(C)(Cl)CC=O 372.3, N-H in N 448.6
Formed: C-N in CC(C)(Cl)CC(N)=O 414.7, H-H in [H][H] 435.4
ΔH = 820.9 - 850.1 = -29.2 kJ/mol